Bond lengths and angles (computed, gas phase, atoms numbered as in the SMILES, hydrogens last)

CO[C@](N)(O)CCCO

bond,length (Å)
C1-O2,1.419
O2-C3,1.426
C3-N4,1.434
C3-O5,1.393
C3-C6,1.535
C6-C7,1.528
C7-C8,1.518
C8-O9,1.427
C1-H10,1.093
C1-H11,1.087
C1-H12,1.086
N4-H13,1.013
N4-H14,1.011
O5-H15,0.972
C6-H16,1.091
C6-H17,1.091
C7-H18,1.092
C7-H19,1.093
C8-H20,1.091
C8-H21,1.092
O9-H22,0.964

angle,value (degrees)
C1-O2-C3,115.4
O2-C3-N4,109.5
O2-C3-O5,105.4
O2-C3-C6,111.1
N4-C3-O5,109.1
N4-C3-C6,109.4
O5-C3-C6,112.2
C3-C6-C7,116.3
C6-C7-C8,117.3
C7-C8-O9,113.6

CO[C@](N)(O)COC(C)=O

bond,length (Å)
C1-O2,1.417
O2-C3,1.411
C3-N4,1.439
C3-O5,1.388
C3-C6,1.535
C6-O7,1.434
O7-C8,1.330
C8-C9,1.497
C8=O10,1.212
C1-H11,1.085
C1-H12,1.092
C1-H13,1.088
N4-H14,1.009
N4-H15,1.010
O5-H16,0.969
C6-H17,1.088
C6-H18,1.084
C9-H19,1.088
C9-H20,1.084
C9-H21,1.087

angle,value (degrees)
C1-O2-C3,114.3
O2-C3-N4,114.4
O2-C3-O5,112.1
O2-C3-C6,105.1
N4-C3-O5,105.3
N4-C3-C6,106.5
O5-C3-C6,113.6
C3-C6-O7,115.9
C6-O7-C8,117.9
O7-C8-C9,111.4
O7-C8-O10,124.1
C9-C8-O10,124.5

CO[C@](N)(O)Cc1ccncc1

bond,length (Å)
C1-O2,1.419
O2-C3,1.399
C3-N4,1.447
C3-O5,1.399
C3-C6,1.531
C6-C7,1.500
C7:C8,1.392
C8:C9,1.391
C9:N10,1.334
N10:C11,1.337
C11:C12,1.388
C12:C7,1.393
C1-H13,1.085
C1-H14,1.089
C1-H15,1.091
N4-H16,1.012
N4-H17,1.012
O5-H18,0.962
C6-H19,1.089
C6-H20,1.089
C8-H21,1.082
C9-H22,1.083
C11-H23,1.082
C12-H24,1.080

angle,value (degrees)
C1-O2-C3,115.4
O2-C3-N4,108.8
O2-C3-O5,112.9
O2-C3-C6,105.8
N4-C3-O5,107.6
N4-C3-C6,116.0
O5-C3-C6,105.8
C3-C6-C7,113.4
C6-C7-C8,121.1
C6-C7-C12,121.9
C8-C7-C12,117.0
C7-C8-C9,119.5
C8-C9-N10,123.7
C9-N10-C11,116.5

CO[C@](O)(Br)CC#N

bond,length (Å)
C1-O2,1.430
O2-C3,1.348
C3-O4,1.373
C3-Br5,2.031
C3-C6,1.527
C6-C7,1.459
C7#N8,1.156
C1-H9,1.084
C1-H10,1.086
C1-H11,1.089
O4-H12,0.963
C6-H13,1.086
C6-H14,1.090

angle,value (degrees)
C1-O2-C3,116.1
O2-C3-O4,110.7
O2-C3-Br5,110.7
O2-C3-C6,106.8
O4-C3-Br5,108.0
O4-C3-C6,113.9
Br5-C3-C6,106.7
C3-C6-C7,111.3
C6-C7-N8,176.7

CO[C@](O)(Br)CCC#N

bond,length (Å)
C1-O2,1.423
O2-C3,1.363
C3-O4,1.377
C3-Br5,2.034
C3-C6,1.511
C6-C7,1.525
C7-C8,1.462
C8#N9,1.156
C1-H10,1.091
C1-H11,1.089
C1-H12,1.084
O4-H13,0.961
C6-H14,1.091
C6-H15,1.087
C7-H16,1.088
C7-H17,1.089

angle,value (degrees)
C1-O2-C3,116.5
O2-C3-O4,114.8
O2-C3-Br5,108.8
O2-C3-C6,108.9
O4-C3-Br5,106.8
O4-C3-C6,108.7
Br5-C3-C6,108.6
C3-C6-C7,112.9
C6-C7-C8,110.8
C7-C8-N9,179.0

CO[C@](O)(Br)CCN

bond,length (Å)
C1-O2,1.427
O2-C3,1.351
C3-O4,1.351
C3-Br5,2.106
C3-C6,1.517
C6-C7,1.520
C7-N8,1.473
C1-H9,1.084
C1-H10,1.086
C1-H11,1.089
O4-H12,0.987
C6-H13,1.087
C6-H14,1.094
C7-H15,1.092
C7-H16,1.087
N8-H17,1.012
N8-H18,1.010

angle,value (degrees)
C1-O2-C3,115.8
O2-C3-O4,112.6
O2-C3-Br5,106.8
O2-C3-C6,109.1
O4-C3-Br5,107.2
O4-C3-C6,115.1
Br5-C3-C6,105.5
C3-C6-C7,114.5
C6-C7-N8,110.6